Electron affinities of radicals (computed, gas phase, 298.15 K, ±0.5 kcal/mol)

| radical | anion | electron affinity (kcal/mol) |
| --- | --- | --- |
| C=C(C)[CH]C(=O)ON=CO | C=C(C)[CH-]C(=O)ON=CO | 47.5 |
| C=C(C)CC(=O)ON=C[O] | C=C(C)CC(=O)ON=C[O-] | 72.6 |